# Bonds broken and formed (calculated, isolated molecules, 298.15 K, bond dissociation enthalpies in kcal/mol, ±0.5 kcal/mol)

COc1cscc1CN + ammonia (N) -> CON + NCc1ccsc1; broken O-C in COc1cscc1CN 103.7, N-H in ammonia (N) 107.2; formed O-N in CON 55.3, C-H in NCc1ccsc1 115.1; ΔH 210.9 - 170.4 = 40.5 kcal/mol

SCc1ccco1 + bromine (BrBr) -> SCBr + 2-bromofuran (Brc1ccco1); broken C-C in SCc1ccco1 105.1, Br-Br in bromine (BrBr) 46.0; formed C-Br in SCBr 62.3, C-Br in 2-bromofuran (Brc1ccco1) 85.9; ΔH 151.1 - 148.2 = 2.9 kcal/mol

NC(F)C(=O)OCF + methane (C) -> methylamine (CN) + O=C(CF)OCF; broken N-C in NC(F)C(=O)OCF 87.9, C-H in methane (C) 104.7; formed N-C in methylamine (CN) 84.2, C-H in O=C(CF)OCF 93.3; ΔH 192.6 - 177.5 = 15.1 kcal/mol

C#CCC(O)C(C)O + hydrogen sulfide (S) -> CC(O)S + (2-hydroxyethyl)acetylene (C#CCCO); broken C-C in C#CCC(O)C(C)O 86.0, S-H in hydrogen sulfide (S) 90.9; formed C-S in CC(O)S 72.7, C-H in (2-hydroxyethyl)acetylene (C#CCCO) 95.8; ΔH 176.9 - 168.5 = 8.4 kcal/mol